**Vibrations of FC/C=C/C=C/OC(F)(F)F, C6H6F4O, calculated (isolated molecules, harmonic)**

Frequencies (harmonic, cm-1): 16, 48, 64, 109, 135, 169, 233, 247, 340, 348, 435, 449, 493, 625, 634, 664, 717, 768, 840, 903, 932, 946, 1004, 1045, 1118, 1156, 1181, 1210, 1236, 1274, 1274, 1323, 1326, 1342, 1376, 1426, 1510, 1692, 1734, 3042, 3083, 3158, 3176, 3186, 3214
Zero-point energy: 306 kJ/mol
Entropy at 298.15 K (vibrations below 60 cm^-1 counted as 60): 441.5 J/(mol K)
Rotational constants (GHz): 3.497, 0.318, 0.307